Reaction thermochemistry, calculated (gas phase, 298.15 K, machine-learned potential, ±3 kJ/mol)

| reaction | type | reaction enthalpy (kJ/mol) |
| --- | --- | --- |
| COCOC(=O)c1cccc(C(F)(F)F)c1 + O[N+](=O)[O-] (nitric acid) = COCOC(=O)c1cc([N+](=O)[O-])cc(C(F)(F)F)c1 + O (water) | nitration of the aromatic ring with nitric acid | -113.9 |
| COCOC(=O)c1cccc(C(F)(F)F)c1 + ClCl (chlorine) = COC(Cl)OC(=O)c1cccc(C(F)(F)F)c1 + Cl (hydrogen chloride) | chlorination of a saturated carbon | -128.2 |
| O=C(CCO)OCCl + ClCl (chlorine) = O=C(OCCl)C(Cl)CO + Cl (hydrogen chloride) | chlorination of a saturated carbon | -99.7 |
| O=C(CCO)OCCl = C=CC(=O)OCCl + O (water) | loss of water | 43.7 |
| CC(=O)OC(C)C[Si](C)(C)C + ClCl (chlorine) = CC(C[Si](C)(C)C)OC(=O)CCl + Cl (hydrogen chloride) | chlorination of a saturated carbon | -95.5 |
| CC(=O)OC(C)C[Si](C)(C)C + C (methane) = CC(=O)OC(C)C + C[Si](C)(C)C | exchange of groups with methane | 3.1 |
| COc1cnc(F)cn1 + ClCl (chlorine) = COc1ncc(F)nc1Cl + Cl (hydrogen chloride) | chlorination of the aromatic ring | -118.2 |
| COc1cnc(F)cn1 + ClCl (chlorine) = Fc1cnc(OCCl)cn1 + Cl (hydrogen chloride) | chlorination of a saturated carbon | -120.5 |